Proton affinities of C=CCC=NC (computed, gas phase, 298.15 K, from a machine-learned potential, ±0.018 eV)

| ion formed | atom | proton affinity (eV) |
| --- | --- | --- |
| C=CCC=[NH+]C | N | 9.813 |